Conformers (computed, gas phase, atoms numbered as in the SMILES, hydrogens last, ±0.4 kJ/mol)

CC(=O)N[C@@](COC(/C=N\O)=N\O)(c1cnncc1C)S(C)(=O)=O

conformer: shape | ΔE (kJ/mol)
1: C1-C2-N4-C5 -176°; C2-N4-C5-C6 -70°; N4-C5-C6-O7 -166°; C5-C6-O7-C8 134°; C6-O7-C8-C9 -138°; hydrogen bond N4-H···O24 2.17 Å | 0.0
2: C1-C2-N4-C5 162°; C2-N4-C5-C6 -56°; N4-C5-C6-O7 -48°; C5-C6-O7-C8 -141°; C6-O7-C8-C9 135°; hydrogen bond N4-H···O23 2.10 Å; hydrogen bond O11-H···N12 1.79 Å | 0.8
3: C1-C2-N4-C5 -177°; C2-N4-C5-C6 -60°; N4-C5-C6-O7 -36°; C5-C6-O7-C8 110°; C6-O7-C8-C9 42° | 2.3
4: C1-C2-N4-C5 160°; C2-N4-C5-C6 19°; N4-C5-C6-O7 170°; C5-C6-O7-C8 -168°; C6-O7-C8-C9 -55° | 12.2

C[C@@H]1N[C@@H](C(F)(F)F)[C@@H]2[C@@H](N1)SCN[C@@H]2[N+](=O)[O-]

1: N3-C4-C5-F6 -171°; N14-C15-N16-O17 34° | 0.0
2: N3-C4-C5-F6 -173°; N14-C15-N16-O17 36° | 3.1
3: N3-C4-C5-F6 -50°; N14-C15-N16-O17 83°; C1 on C2 equatorial; C5 on C4 axial; C15 on C9 equatorial; S12 on C10 equatorial; C4 on C9 equatorial; N11 on C10 equatorial; N16 on C15 axial | 3.6
4: N3-C4-C5-F6 61°; N14-C15-N16-O17 73°; hydrogen bond N3-H···O18 2.28 Å | 8.8
5: N3-C4-C5-F6 63°; N14-C15-N16-O17 -166° | 18.2

C[C@@H]1N[C@@H](C(F)(F)F)[C@@H]2[C@H]([N+](=O)[O-])NCS[C@@H]2N1

1: N3-C4-C5-F6 -52°; C9-C10-N11-O12 -85°; hydrogen bond N18-H···O12 2.24 Å | 0.0
2: N3-C4-C5-F6 -53°; C9-C10-N11-O12 85° | 6.3

C[C@@H]1N[C@@H](C(F)(F)F)[C@H]2[C@@H](N1)SCN[C@@H]2[N+](=O)[O-]

1: N3-C4-C5-F6 61°; N14-C15-N16-O17 -155° | 0.0
2: N3-C4-C5-F6 61°; N14-C15-N16-O17 -47° | 2.0
3: N3-C4-C5-F6 -172°; N14-C15-N16-O17 68°; C1 on C2 equatorial; C5 on C4 axial; C15 on C9 axial; S12 on C10 equatorial; C4 on C9 equatorial; N11 on C10 axial; N16 on C15 equatorial | 8.6
4: N3-C4-C5-F6 -175°; N14-C15-N16-O17 -164° | 10.3
5: N3-C4-C5-F6 61°; N14-C15-N16-O17 153° | 15.5

C=C[C@@H](O)[C@@]12NCOC[C@@]13CC[C@H](S)[C@@H]3SCS2

1: C1-C2-C3-O4 104°; C2-C3-O4-H23 -40°; C2-C3-C5-N6 52°; C12-C13-S14-H34 174°; C3 on C5 equatorial; S18 on C5 axial; C11 on C10 axial; C15 on C10 equatorial; C3 on C5 axial; N6 on C5 equatorial; C9 on C10 axial; C11 on C10 equatorial; C13 on C15 equatorial | 0.0
2: C1-C2-C3-O4 -3°; C2-C3-O4-H23 164°; C2-C3-C5-N6 -179°; C12-C13-S14-H34 172°; C3 on C5 equatorial; S18 on C5 axial; C11 on C10 axial; C15 on C10 equatorial; C3 on C5 axial; N6 on C5 equatorial; C9 on C10 axial; C11 on C10 equatorial; C13 on C15 equatorial; hydrogen bond O4-H···N6 2.09 Å | 4.5
3: C1-C2-C3-O4 124°; C2-C3-O4-H23 -46°; C2-C3-C5-N6 60°; C12-C13-S14-H34 69°; C3 on C5 equatorial; S18 on C5 axial; C11 on C10 axial; C15 on C10 equatorial; C3 on C5 axial; N6 on C5 equatorial; C9 on C10 axial; C11 on C10 equatorial; C13 on C15 equatorial | 5.6
4: C1-C2-C3-O4 127°; C2-C3-O4-H23 -67°; C2-C3-C5-N6 -179°; C12-C13-S14-H34 174°; C3 on C5 equatorial; S18 on C5 axial; C11 on C10 axial; C15 on C10 equatorial; C3 on C5 axial; N6 on C5 equatorial; C9 on C10 axial; C11 on C10 equatorial; C13 on C15 equatorial; hydrogen bond N6-H···O4 2.11 Å | 6.5
5: C1-C2-C3-O4 103°; C2-C3-O4-H23 177°; C2-C3-C5-N6 -59°; C12-C13-S14-H34 69°; C3 on C5 equatorial; S18 on C5 axial; C11 on C10 axial; C15 on C10 equatorial; C3 on C5 axial; N6 on C5 equatorial; C9 on C10 axial; C11 on C10 equatorial; C13 on C15 equatorial | 11.2

C=C[C@@H](O)[C@@]12NCOC[C@]13CC[C@@H](S)[C@H]3SCS2

1: C1-C2-C3-O4 3°; C2-C3-O4-H23 93°; C2-C3-C5-N6 80°; C12-C13-S14-H34 -175° | 0.0
2: C1-C2-C3-O4 3°; C2-C3-O4-H23 90°; C2-C3-C5-N6 80°; C12-C13-S14-H34 75° | 4.1
3: C1-C2-C3-O4 -7°; C2-C3-O4-H23 175°; C2-C3-C5-N6 -59°; C12-C13-S14-H34 -175°; hydrogen bond N6-H···O4 2.24 Å | 4.3
4: C1-C2-C3-O4 123°; C2-C3-O4-H23 -178°; C2-C3-C5-N6 -65°; C12-C13-S14-H34 -72°; hydrogen bond N6-H···O4 2.18 Å | 4.5